# Computed isomers (gas phase, 298.15 K, machine-learned potential, ±0.2 kcal/mol)

## C14H13NS

isomer: relative enthalpy (kcal/mol)
- C(=C\c1cccs1)/C=N/Cc1ccccc1: 0.0
- C(=C/c1cccs1)/C=N/Cc1ccccc1: 2.9
- C(/C=C/c1cccs1)=N/Cc1ccccc1: 3.1
- C(=C/c1cccs1)/C=N\Cc1ccccc1: 6.7

## C10H13NO

- COC/C(C)=C\c1ccncc1: 0.0
- COC/C(C)=C/c1ccncc1: 0.0

## C14H17N5O3

- C#C[C@@]12CCCC[C@@H]1OCN[C@]2(CC=O)/N=N/c1cnon1: 0.0
- C#C[C@@]12CCCC[C@@H]1OCN[C@@]2(CC=O)/N=N/c1cnon1: 7.7

## C10H11NO

- c1ccc([C@@H]2N[C@H]2[C@H]2CO2)cc1: 0.0
- c1ccc([C@@H]2N[C@H]2[C@@H]2CO2)cc1: 0.7
- c1ccc([C@@H]2N[C@@H]2[C@H]2CO2)cc1: 1.9
- c1ccc([C@@H]2N[C@@H]2[C@@H]2CO2)cc1: 3.5